Bond lengths and angles of CC(C)COC(=S)CCC(=O)O, calculated (isolated molecules, atoms numbered as in the SMILES, hydrogens last)

{"bond": "C1-C2", "length_angstrom": 1.523}
{"bond": "C2-C3", "length_angstrom": 1.524}
{"bond": "C2-C4", "length_angstrom": 1.513}
{"bond": "C4-O5", "length_angstrom": 1.437}
{"bond": "O5-C6", "length_angstrom": 1.329}
{"bond": "C6=S7", "length_angstrom": 1.629}
{"bond": "C6-C8", "length_angstrom": 1.510}
{"bond": "C8-C9", "length_angstrom": 1.519}
{"bond": "C9-C10", "length_angstrom": 1.503}
{"bond": "C10=O11", "length_angstrom": 1.202}
{"bond": "C10-O12", "length_angstrom": 1.349}
{"bond": "C1-H13", "length_angstrom": 1.090}
{"bond": "C1-H14", "length_angstrom": 1.088}
{"bond": "C1-H15", "length_angstrom": 1.092}
{"bond": "C2-H16", "length_angstrom": 1.093}
{"bond": "C3-H17", "length_angstrom": 1.091}
{"bond": "C3-H18", "length_angstrom": 1.090}
{"bond": "C3-H19", "length_angstrom": 1.089}
{"bond": "C4-H20", "length_angstrom": 1.090}
{"bond": "C4-H21", "length_angstrom": 1.092}
{"bond": "C8-H22", "length_angstrom": 1.087}
{"bond": "C8-H23", "length_angstrom": 1.091}
{"bond": "C9-H24", "length_angstrom": 1.088}
{"bond": "C9-H25", "length_angstrom": 1.091}
{"bond": "O12-H26", "length_angstrom": 0.966}

{"angle": "C1-C2-C3", "value_degrees": 111.1}
{"angle": "C1-C2-C4", "value_degrees": 111.6}
{"angle": "C3-C2-C4", "value_degrees": 108.6}
{"angle": "C2-C4-O5", "value_degrees": 108.0}
{"angle": "C4-O5-C6", "value_degrees": 118.4}
{"angle": "O5-C6-S7", "value_degrees": 125.6}
{"angle": "O5-C6-C8", "value_degrees": 110.9}
{"angle": "S7-C6-C8", "value_degrees": 123.4}
{"angle": "C6-C8-C9", "value_degrees": 114.5}
{"angle": "C8-C9-C10", "value_degrees": 112.1}
{"angle": "C9-C10-O11", "value_degrees": 125.7}
{"angle": "C9-C10-O12", "value_degrees": 111.7}
{"angle": "O11-C10-O12", "value_degrees": 122.7}